# Computed geometry (gas phase, Å, at the energy minimum)

26
C6H13BN2O2SSi
C 2.51 3.13 -1.38
H -0.55 0.61 -3.26
C -1.54 -2.52 1.18
H 1.14 -1.89 3.01
H -1.12 -3.23 0.45
N -0.18 0.63 -2.32
S 1.63 1.85 -0.64
H 0.89 2.56 -4.07
O -0.24 -0.31 -0.12
H -1.99 -1.77 -1.22
B -0.71 -0.30 -1.39
C -1.31 0.24 2.45
C 1.20 -1.46 2.01
Si -0.47 -1.00 1.36
H 3.25 3.68 -0.82
H -0.70 1.14 2.54
O -1.68 -1.14 -1.87
N 2.23 3.36 -2.63
H 1.84 -0.58 2.06
H 1.69 -2.19 1.36
H -2.56 -2.28 0.87
H -2.28 0.54 2.04
H -1.48 -0.16 3.45
C 1.25 2.50 -3.06
H -1.61 -3.05 2.13
C 0.79 1.60 -2.13
SMILES: C[Si](C)(C)OB(O)Nc1cncs1